Computed conformers (isolated molecules, atoms numbered as in the SMILES, hydrogens last, ±0.004 eV)

**CS(=O)(=O)[C@H]1C[C@@H](N)OC1=O**

| conformer | shape | energy above the lowest (eV) |
| --- | --- | --- |
| 1 | C1-S2-C5-C6 -177°; C6-C7-N8-H19 178°; hydrogen bond N8-H···O3 2.15 Å | 0.000 |
| 2 | C1-S2-C5-C6 -179°; C6-C7-N8-H19 -179° | 0.092 |
| 3 | C1-S2-C5-C6 -176°; C6-C7-N8-H19 34°; hydrogen bond N8-H···O4 2.15 Å | 0.188 |
| 4 | C1-S2-C5-C6 -82°; C6-C7-N8-H19 58° | 0.235 |
| 5 | C1-S2-C5-C6 -112°; C6-C7-N8-H19 -17° | 0.279 |

**NC[C@]12CC[C@]1(Cl)[C@H](/C=N/O)C[C@](N)(C(F)(F)F)N2**

| conformer | shape | energy above the lowest (eV) |
| --- | --- | --- |
| 1 | H20-N1-C2-C3 64°; N1-C2-C3-C4 -77°; C6-C8-C9-N10 114°; C9-N10-O11-H30 -179°; C12-C13-N14-H33 -176° | 0.000 |
| 2 | H20-N1-C2-C3 64°; N1-C2-C3-C4 -77°; C6-C8-C9-N10 115°; C9-N10-O11-H30 -179°; C12-C13-N14-H33 55° | 0.021 |
| 3 | H20-N1-C2-C3 -63°; N1-C2-C3-C4 -71°; C6-C8-C9-N10 -124°; C9-N10-O11-H30 179°; C12-C13-N14-H33 -53° | 0.044 |
| 4 | H20-N1-C2-C3 -154°; N1-C2-C3-C4 -78°; C6-C8-C9-N10 114°; C9-N10-O11-H30 -179°; C12-C13-N14-H33 172° | 0.081 |

**NC[C@]12CC[C@]1(Cl)[C@H](/C=N\O)C[C@@](N)(C(F)(F)F)N2**

| conformer | shape | energy above the lowest (eV) |
| --- | --- | --- |
| 1 | H20-N1-C2-C3 -176°; N1-C2-C3-C4 -71°; C6-C8-C9-N10 77°; C9-N10-O11-H30 177°; C12-C13-N14-H33 60° | 0.000 |
| 2 | H20-N1-C2-C3 -166°; N1-C2-C3-C4 -81°; C6-C8-C9-N10 77°; C9-N10-O11-H30 177°; C12-C13-N14-H33 66°; C2 on C3 axial; C4 on C3 equatorial; C5 on C6 equatorial; Cl7 on C6 axial; C9 on C8 axial; N14 on C13 axial; C15 on C13 equatorial | 0.048 |
| 3 | H20-N1-C2-C3 -52°; N1-C2-C3-C4 -77°; C6-C8-C9-N10 167°; C9-N10-O11-H30 -178°; C12-C13-N14-H33 55° | 0.081 |
| 4 | H20-N1-C2-C3 -163°; N1-C2-C3-C4 -82°; C6-C8-C9-N10 169°; C9-N10-O11-H30 -178°; C12-C13-N14-H33 179°; C2 on C3 axial; C4 on C3 equatorial; C5 on C6 equatorial; Cl7 on C6 axial; C9 on C8 axial; N14 on C13 axial; C15 on C13 equatorial | 0.135 |

**O=C(Nc1ccccn1)c1nccs1**

| conformer | shape | energy above the lowest (eV) |
| --- | --- | --- |
| 1 | O1-C2-N3-C4 0°; C2-N3-C4-C5 -1°; O1-C2-C10-N11 180° | 0.000 |
| 2 | O1-C2-N3-C4 0°; C2-N3-C4-C5 179°; O1-C2-C10-N11 179°; hydrogen bond N3-H···N11 2.21 Å | 0.318 |
| 3 | O1-C2-N3-C4 0°; C2-N3-C4-C5 0°; O1-C2-C10-N11 0° | 0.350 |

**O=CCOCOCc1ccc([N+](=O)[O-])cc1**

| conformer | shape | energy above the lowest (eV) |
| --- | --- | --- |
| 1 | O1-C2-C3-O4 3°; C2-C3-O4-C5 99°; C3-O4-C5-O6 -63°; O4-C5-O6-C7 -73°; C5-O6-C7-C8 176° | 0.000 |
| 2 | O1-C2-C3-O4 4°; C2-C3-O4-C5 97°; C3-O4-C5-O6 -65°; O4-C5-O6-C7 -72°; C5-O6-C7-C8 -72° | 0.018 |
| 3 | O1-C2-C3-O4 -166°; C2-C3-O4-C5 159°; C3-O4-C5-O6 -66°; O4-C5-O6-C7 -62°; C5-O6-C7-C8 89° | 0.021 |
| 4 | O1-C2-C3-O4 -5°; C2-C3-O4-C5 76°; C3-O4-C5-O6 68°; O4-C5-O6-C7 61°; C5-O6-C7-C8 -94° | 0.032 |
| 5 | O1-C2-C3-O4 -179°; C2-C3-O4-C5 -176°; C3-O4-C5-O6 -66°; O4-C5-O6-C7 -66°; C5-O6-C7-C8 -70° | 0.035 |

**CS[C@H]1C[C@](C=O)(OC(F)(F)F)CC[C@H]1/N=C/c1c[nH]cn1**

| conformer | shape | energy above the lowest (eV) |
| --- | --- | --- |
| 1 | C1-S2-C3-C4 -43°; C4-C5-C6-O7 90°; C4-C5-O8-C9 -175°; C5-O8-C9-F10 81°; C14-C15-N16-C17 -119°; S2 on C3 equatorial; C6 on C5 equatorial; O8 on C5 axial; N16 on C15 axial | 0.000 |
| 2 | C1-S2-C3-C4 79°; C4-C5-C6-O7 -98°; C4-C5-O8-C9 -171°; C5-O8-C9-F10 -157°; C14-C15-N16-C17 -121°; S2 on C3 equatorial; C6 on C5 equatorial; O8 on C5 axial; N16 on C15 axial | 0.090 |
| 3 | C1-S2-C3-C4 -41°; C4-C5-C6-O7 95°; C4-C5-O8-C9 -176°; C5-O8-C9-F10 81°; C14-C15-N16-C17 -122°; S2 on C3 equatorial; C6 on C5 equatorial; O8 on C5 axial; N16 on C15 axial | 0.100 |
| 4 | C1-S2-C3-C4 -42°; C4-C5-C6-O7 -99°; C4-C5-O8-C9 -171°; C5-O8-C9-F10 86°; C14-C15-N16-C17 -122°; S2 on C3 equatorial; C6 on C5 equatorial; O8 on C5 axial; N16 on C15 axial | 0.105 |
| 5 | C1-S2-C3-C4 170°; C4-C5-C6-O7 -99°; C4-C5-O8-C9 -171°; C5-O8-C9-F10 86°; C14-C15-N16-C17 -119°; S2 on C3 equatorial; C6 on C5 equatorial; O8 on C5 axial; N16 on C15 axial | 0.113 |